# Calculated effects of one substituent (gas phase, 298.15 K, from a machine-learned potential, ±2 kJ/mol)

## Bond dissociation enthalpy

substituent	molecule	product	bond dissociation enthalpy (kJ/mol)
isopropyl	CC(C)CNCS(C)(=O)=O	CC(C)CN[CH]S(C)(=O)=O + [H]	364
tert-butyl	CC(C)(C)CNCS(C)(=O)=O	CC(C)(C)CN[CH]S(C)(=O)=O + [H]	368
ethyl	CCCNCS(C)(=O)=O	CCCN[CH]S(C)(=O)=O + [H]	368
methyl	CCNCS(C)(=O)=O	CCN[CH]S(C)(=O)=O + [H]	369
cyclopropyl	CS(=O)(=O)CNCC1CC1	CS(=O)(=O)[CH]NCC1CC1 + [H]	369
methylthio	CSCNCS(C)(=O)=O	CSCN[CH]S(C)(=O)=O + [H]	373
dimethylamino	CN(C)CNCS(C)(=O)=O	CN(C)CN[CH]S(C)(=O)=O + [H]	374
acetamido	CC(=O)NCNCS(C)(=O)=O	CC(=O)NCN[CH]S(C)(=O)=O + [H]	375
trifluoromethyl	CS(=O)(=O)CNCC(F)(F)F	CS(=O)(=O)[CH]NCC(F)(F)F + [H]	376
ethynyl	C#CCNCS(C)(=O)=O	C#CCN[CH]S(C)(=O)=O + [H]	377
aminomethyl	CS(=O)(=O)CNCCN	CS(=O)(=O)[CH]NCCN + [H]	378
carbamoyl	CS(=O)(=O)CNCC(N)=O	CS(=O)(=O)[CH]NCC(N)=O + [H]	379
bromo	CS(=O)(=O)CNCBr	CS(=O)(=O)[CH]NCBr + [H]	379
methylsulfonyl	CS(=O)(=O)CNCS(C)(=O)=O	CS(=O)(=O)[CH]NCS(C)(=O)=O + [H]	379
amino	CS(=O)(=O)CNCN	CS(=O)(=O)[CH]NCN + [H]	380
formyl	CS(=O)(=O)CNCC=O	CS(=O)(=O)[CH]NCC=O + [H]	380
carboxy	CS(=O)(=O)CNCC(=O)O	CS(=O)(=O)[CH]NCC(=O)O + [H]	381
acetyl	CC(=O)CNCS(C)(=O)=O	CC(=O)CN[CH]S(C)(=O)=O + [H]	384
cyano	CS(=O)(=O)CNCC#N	CS(=O)(=O)[CH]NCC#N + [H]	384
methoxycarbonyl	COC(=O)CNCS(C)(=O)=O	COC(=O)CN[CH]S(C)(=O)=O + [H]	385

## Oxime formation with NO

substituent	molecule	product	reaction enthalpy (kJ/mol)
nitro	N#Cc1cccc(C(=O)C[N+](=O)[O-])c1	N#Cc1cccc(C(C[N+](=O)[O-])=NO)c1 + O	-53
carbamoyl	N#Cc1cccc(C(=O)CC(N)=O)c1	N#Cc1cccc(C(CC(N)=O)=NO)c1 + O	-53
trifluoromethyl	N#Cc1cccc(C(=O)CC(F)(F)F)c1	N#Cc1cccc(C(CC(F)(F)F)=NO)c1 + O	-51
methylsulfonyl	CS(=O)(=O)CC(=O)c1cccc(C#N)c1	CS(=O)(=O)CC(=NO)c1cccc(C#N)c1 + O	-51
carboxy	N#Cc1cccc(C(=O)CC(=O)O)c1	N#Cc1cccc(C(CC(=O)O)=NO)c1 + O	-50
bromo	N#Cc1cccc(C(=O)CBr)c1	N#Cc1cccc(C(CBr)=NO)c1 + O	-50
mercapto	N#Cc1cccc(C(=O)CS)c1	N#Cc1cccc(C(CS)=NO)c1 + O	-49
cyano	N#CCC(=O)c1cccc(C#N)c1	N#CCC(=NO)c1cccc(C#N)c1 + O	-48
fluoro	N#Cc1cccc(C(=O)CF)c1	N#Cc1cccc(C(CF)=NO)c1 + O	-48
vinyl	C=CCC(=O)c1cccc(C#N)c1	C=CCC(=NO)c1cccc(C#N)c1 + O	-48
phenyl	N#Cc1cccc(C(=O)Cc2ccccc2)c1	N#Cc1cccc(C(Cc2ccccc2)=NO)c1 + O	-47
acetoxy	CC(=O)OCC(=O)c1cccc(C#N)c1	CC(=O)OCC(=NO)c1cccc(C#N)c1 + O	-45
H	CC(=O)c1cccc(C#N)c1	CC(=NO)c1cccc(C#N)c1 + O	-45
ethyl	CCCC(=O)c1cccc(C#N)c1	CCCC(=NO)c1cccc(C#N)c1 + O	-42
methyl	CCC(=O)c1cccc(C#N)c1	CCC(=NO)c1cccc(C#N)c1 + O	-42
amino	N#Cc1cccc(C(=O)CN)c1	N#Cc1cccc(C(CN)=NO)c1 + O	-40
tert-butyl	CC(C)(C)CC(=O)c1cccc(C#N)c1	CC(C)(C)CC(=NO)c1cccc(C#N)c1 + O	-39
isopropyl	CC(C)CC(=O)c1cccc(C#N)c1	CC(C)CC(=NO)c1cccc(C#N)c1 + O	-38
benzyl	N#Cc1cccc(C(=O)CCc2ccccc2)c1	N#Cc1cccc(C(CCc2ccccc2)=NO)c1 + O	-35
hydroxy	N#Cc1cccc(C(=O)CO)c1	N#Cc1cccc(C(CO)=NO)c1 + O	-34

## Proton affinity

substituent	molecule	product	proton affinity (kJ/mol)
cyano	CCOC(=O)NCC#N	CCOC(=[OH+])NCC#N	832
fluoro	CCOC(=O)NCF	CCOC(=[OH+])NCF	838
trifluoromethyl	CCOC(=O)NCC(F)(F)F	CCOC(=[OH+])NCC(F)(F)F	842
bromo	CCOC(=O)NCBr	CCOC(=[OH+])NCBr	846
methylthio	CCOC(=O)NCSC	CCOC(=[OH+])NCSC	867
H	CCOC(=O)NC	CCOC(=[OH+])NC	875
formyl	CCOC(=O)NCC=O	CCOC(=[OH+])NCC=O	877
methyl	CCNC(=O)OCC	CCNC(=[OH+])OCC	881
ethyl	CCCNC(=O)OCC	CCCNC(=[OH+])OCC	883
isopropyl	CCOC(=O)NCC(C)C	CCOC(=[OH+])NCC(C)C	886
methoxy	CCOC(=O)NCOC	CCOC(=[OH+])NCOC	887
carboxy	CCOC(=O)NCC(=O)O	CCOC(=[OH+])NCC(=O)O	888
cyclopropyl	CCOC(=O)NCC1CC1	CCOC(=[OH+])NCC1CC1	889
phenyl	CCOC(=O)NCc1ccccc1	CCOC(=[OH+])NCc1ccccc1	898
acetoxy	CCOC(=O)NCOC(C)=O	CCOC(=[OH+])NCOC(C)=O	903
methoxycarbonyl	CCOC(=O)NCC(=O)OC	CCOC(=[OH+])NCC(=O)OC	903
amino	CCOC(=O)NCN	CCOC(=[OH+])NCN	914
hydroxymethyl	CCOC(=O)NCCO	CCOC(=[OH+])NCCO	917
carbamoyl	CCOC(=O)NCC(N)=O	CCOC(=[OH+])NCC(N)=O	920
acetamido	CCOC(=O)NCNC(C)=O	CCOC(=[OH+])NCNC(C)=O	937